# Geometry, calculated (isolated molecules, Å, at the energy minimum)

## C=C[C@@H](OC)S/C=C\C1CC1, C9H14OS

25
C=C[C@@H](OC)S/C=C\C1CC1 C9H14OS
H -2.1215 -2.3576 -2.9204
C -0.7514 -2.3477 0.7425
H 1.6653 2.9993 2.4605
C 2.0807 3.4169 0.3225
H -1.5481 0.5851 0.1295
H -0.4374 -2.7048 -1.3408
H 1.3165 4.1782 0.2765
H -1.8804 -0.6033 -2.7528
H 3.2888 2.4051 1.8876
O -2.1692 -1.6398 -0.9778
C 2.2881 2.7121 1.6263
C -0.8284 -1.9201 -0.6835
H 2.9391 3.5920 -0.3070
H 0.2094 -4.1914 0.4073
H -0.1507 -3.7719 2.1701
C 0.1711 1.7241 0.5775
C -0.2052 -3.4982 1.1270
H -1.1652 -1.6554 1.4649
H 2.1992 1.2322 -0.0167
C -0.4774 0.6961 0.0183
S 0.2883 -0.4981 -1.0144
C -2.4195 -1.4667 -2.3609
H -0.4167 2.4392 1.1441
C 1.6136 1.9889 0.4859
H -3.4889 -1.3142 -2.4663

Rotational constants (GHz): 1.709, 0.456, 0.397

## C=C[C@@H](OC)S/C=C/CF, C7H11FOS

21
C=C[C@@H](OC)S/C=C/CF C7H11FOS
H -3.3809 -0.7202 -0.9414
H 0.7889 -2.9370 2.0478
O -1.7124 -0.6807 0.2849
C -2.7745 -0.0120 -0.3709
H 0.6890 -2.8891 -0.3886
C 1.5592 1.8058 -0.7340
H 1.5152 2.2566 -1.7181
H 0.9756 0.2051 0.5114
H 2.3090 1.9833 1.2566
C 0.9482 0.6465 -0.4789
H -0.5526 -1.6577 2.1325
C 2.3364 2.5224 0.3104
H -1.4547 -1.9773 -1.2926
H -2.3960 0.7594 -1.0423
H -3.3812 0.4411 0.4063
H 3.3732 2.6763 0.0113
S 0.1039 -0.2846 -1.6905
C 0.0389 -2.2630 0.2085
F 1.7946 3.7891 0.5259
C -0.8759 -1.3804 -0.5767
C 0.0959 -2.2838 1.5383

Rotational constants (GHz): 1.565, 0.554, 0.527

## C=C[C@@H](OC)S/C=C/OC(C)=O, C8H12O3S

24
C=C[C@@H](OC)S/C=C/OC(C)=O C8H12O3S
S -1.1747 1.2907 1.3593
H 1.4849 2.0692 1.1711
H 0.0308 -1.6616 -4.2219
H -0.3441 1.6596 -1.3837
C 1.9358 1.4308 1.9316
C -0.2445 0.3042 -3.4568
O -0.7489 -0.1794 -2.2847
H 2.9453 1.1629 1.6371
O 1.2203 0.2181 2.0684
H -1.6511 -0.8998 3.3288
C -0.4003 -0.7154 -4.5403
C -0.6774 -0.9455 2.8586
H 1.9650 1.9729 2.8809
H -1.4595 -0.8811 -4.7277
H -0.5950 -3.0416 2.8286
C -0.6960 0.6579 -1.1915
O 0.2416 1.3941 -3.5712
C -0.1031 -2.1133 2.5781
C -1.0919 0.2005 -0.0061
H 0.8669 -2.1555 2.1065
H 0.0843 -0.3599 -5.4418
H -1.4096 -0.8257 0.1225
H -0.1006 1.0344 3.4189
C -0.0782 0.3835 2.5352

Rotational constants (GHz): 1.378, 0.362, 0.344

## C=C[C@@H](OC)S/C=C\OC(C)=O, C8H12O3S

24
C=C[C@@H](OC)S/C=C\OC(C)=O C8H12O3S
C -2.5920 1.0607 -0.9319
H 4.2071 -0.8724 -1.9522
H -1.1524 -0.9808 0.1884
H -2.3778 1.2687 -1.9719
O -2.0005 1.3321 1.3376
O 2.0689 -1.1684 -0.5935
C 0.8018 -1.5777 -0.2282
H -1.3576 3.1096 2.1850
C 4.3335 -1.5189 -1.0873
H -1.5115 2.7109 -0.1098
H 5.0507 -2.3038 -1.2973
H -3.8581 0.1174 0.4566
S 0.0928 1.0394 -0.3646
H 4.6887 -0.9034 -0.2627
H -1.6974 1.7527 3.2839
O 2.8134 -3.2997 -0.5238
C -0.1600 -0.6678 -0.1011
H -0.2126 1.7515 2.3001
C 3.0221 -2.1333 -0.7110
C -3.6460 0.3277 -0.5808
C -1.2667 2.0295 2.3271
H -4.3141 -0.0666 -1.3321
C -1.6055 1.6276 0.0362
H 0.6734 -2.6350 -0.0666

Rotational constants (GHz): 1.709, 0.339, 0.320

## C=C[C@@H](OC)S/C=C\[N+](=O)[O-], C6H9NO3S

20
C=C[C@@H](OC)S/C=C\[N+](=O)[O-] C6H9NO3S
O 2.5497 -0.3480 -2.2672
S 0.2346 -0.1660 -0.8371
C -0.4097 -0.6041 2.2701
H -1.5328 1.2859 -0.1429
H -1.2093 -1.3423 2.3404
N 3.1026 0.6871 -1.8999
C 2.4225 1.5107 -0.9438
H 0.4576 -1.0624 1.7927
H -1.5877 -1.8984 -1.4913
C 1.2098 1.2045 -0.4643
H 2.9813 2.3850 -0.6608
H -3.1180 -0.5078 0.7827
H -3.2431 -2.3317 -0.8056
C -2.3045 -0.6830 0.0873
H 0.7911 1.8805 0.2704
C -2.3754 -1.6890 -0.7811
H -0.1419 -0.2606 3.2636
O -0.8338 0.5501 1.5570
O 4.1984 1.0738 -2.2897
C -1.1914 0.3159 0.2194

Rotational constants (GHz): 2.065, 0.491, 0.431

## C=C[C@@H](OC)S/C=C\c1ccc([N+](=O)[O-])cc1, C12H13NO3S

30
C=C[C@@H](OC)S/C=C\c1ccc([N+](=O)[O-])cc1 C12H13NO3S
H 0.2169 0.9205 2.0930
C -2.8409 0.3119 -1.1866
N -2.8209 -0.4934 -4.8185
H 1.9853 0.9572 4.3702
O -1.9761 -0.6361 -5.6907
C 2.8323 1.2414 2.4662
C -3.2918 -0.0097 -2.4552
C -0.5656 0.3377 -1.9722
O 1.9806 -0.9223 2.8845
C -2.3573 -0.1563 -3.4699
C -1.4744 0.4774 -0.9145
C -1.0788 0.7960 0.4548
H 3.3247 1.9203 1.7822
H -4.3397 -0.1464 -2.6691
H 1.3294 -2.4643 1.6573
C 2.4759 1.6343 3.6872
C 1.9437 -2.2969 2.5430
C 2.5758 -0.1234 1.9176
H -1.8716 1.1771 1.0871
S 1.5799 -0.0053 0.3633
O -4.0257 -0.6118 -4.9910
H 3.5093 -0.5693 1.5531
H 0.4884 0.5054 -1.8115
H -3.5548 0.4302 -0.3828
H -0.3085 -0.0879 -4.0699
H 1.5130 -2.8151 3.3933
C 0.1170 0.6441 1.0509
H 2.6820 2.6405 4.0203
C -1.0007 0.0182 -3.2500
H 2.9524 -2.6741 2.3579

Rotational constants (GHz): 1.202, 0.150, 0.147